Bonds broken and formed (computed, isolated molecules, 298.15 K, bond dissociation enthalpies in kJ/mol, ±2 kJ/mol):

C=CN1CCC(N)C1 + hydrogen fluoride (F) → C=CN1CCC(F)C1 + ammonia (N): ΔH 2 kJ/mol
  broken: C-N in C=CN1CCC(N)C1 354, F-H in hydrogen fluoride (F) 570
  formed: C-F in C=CN1CCC(F)C1 473, N-H in ammonia (N) 449